# Reaction energies, calculated (isolated molecules, 298.15 K, machine-learned potential, ±2 kJ/mol)

reaction: type; reaction enthalpy (kJ/mol); Gibbs energy of reaction (kJ/mol)
CP(C)(=O)C=CCCO + O ⇌ CP(C)(=O)CC(O)CCO: addition of water to the C=C bond; -52; -5
CP(C)(=O)C=CCCO ⇌ CP(C)(=O)C=CCC=O + [H][H]: loss of hydrogen from the alcohol; 87; 46
CP(C)(=O)C=CCCl + Br ⇌ CP(C)(=O)C(Br)CCCl: addition of hydrogen bromide to the C=C bond; -70; -23
CP(C)(=O)C=CCCl + C ⇌ C=CP(C)(C)=O + CCCl: exchange of groups with methane; 20; 12